## Enthalpies of isomers, calculated (isolated molecules, 298.15 K)

### C9H14O4 (±0.2 kcal/mol)

isomer                             enthalpy above the lowest of these (kcal/mol)
COC(=O)[C@@H]1C[C@H](C(C)C)OC1=O   0.0
COC(=O)[C@@H]1C[C@@H](C(C)C)OC1=O  0.1

### C9H11N5O4 (±0.8 kcal/mol)

isomer                                     enthalpy above the lowest of these (kcal/mol)
COc1nc([C@@H](CO)C(=O)NC(C)=O)nn1C#N       0.0
CC(C)n1ncc(O)c1OC(=O)n1cnc(O)n1            5.0
NCON[C@@H]1Cc2c1cc([N+](=O)[O-])nc2/C=N/O  147.2

### C13H13F3N2O5 (±0.3 kcal/mol)

isomer                                             enthalpy above the lowest of these (kcal/mol)
C=C(C(=O)OC)[C@@H](O)c1cc(/C=N/OC)nc(OC(F)(F)F)c1  0.0
C=C(C(=O)OC)[C@@H](O)c1cc(/C=N\OC)nc(OC(F)(F)F)c1  2.0

### C16H23NS (±0.3 kcal/mol)

isomer                                 enthalpy above the lowest of these (kcal/mol)
Nc1ccc(C[C@@]23CCCC[C@@H]2CCC3)c(S)c1  0.0
Nc1ccc(C[C@@]23CCCC[C@H]2CCC3)c(S)c1   2.8